**Geometry (computed, gas phase, Å, at the energy minimum)**

28
C11H12F3NO
C 3.136 -2.128 0.752
H 2.355 -2.707 -1.163
H 2.217 0.657 2.450
H -1.231 1.148 2.672
C 2.326 -1.973 -0.369
H 0.498 1.830 1.349
H 3.722 -1.289 2.639
H -0.436 -0.402 2.286
H 0.918 1.960 -0.355
C -2.527 0.679 -1.622
C -0.856 0.919 -0.047
C 1.433 0.080 0.538
N -1.199 1.111 -1.253
C -1.350 0.180 2.188
F -3.953 0.482 -3.461
H 0.854 -0.753 -1.350
C 3.096 -1.177 1.765
F -1.852 0.154 -3.821
C 1.480 -0.876 -0.476
H -2.700 -0.377 -1.403
H -3.302 1.254 -1.112
F -2.585 2.148 -3.470
C 0.528 1.286 0.405
O -1.720 0.335 0.820
H -2.173 -0.352 2.651
C 2.247 -0.080 1.657
H 3.792 -2.982 0.834
C -2.719 0.873 -3.103
SMILES: CO/C(Cc1ccccc1)=N\CC(F)(F)F

35
C14H19NO
C 2.610 -1.745 0.121
N -0.948 1.291 -1.344
H 2.903 -2.612 -0.454
H -0.400 -1.106 0.767
C 2.619 -1.796 1.512
C 0.286 1.497 -1.530
H -0.906 1.841 -3.871
H -1.912 -2.245 2.395
H 2.917 -2.702 2.020
H -0.550 0.129 -3.626
H 2.205 2.244 -1.064
H -3.023 -0.127 -0.457
C 1.832 0.543 0.193
H 2.206 -0.548 -1.615
H 0.478 1.097 -4.726
H -1.334 -1.949 -0.483
H 2.248 -0.706 3.323
H 1.549 1.353 2.157
H -3.781 -0.013 1.923
C -1.487 1.294 0.003
H -0.725 1.428 0.778
C 2.243 -0.676 2.242
C -1.404 -1.309 0.394
C -2.221 -0.002 0.273
C 1.852 0.486 1.584
C -0.107 1.105 -3.813
C -2.742 -0.252 1.705
C 2.221 -0.583 -0.534
H -2.191 2.127 0.085
H -2.101 0.242 2.437
H -3.187 -2.325 1.166
H 1.015 2.520 0.202
C 1.373 1.792 -0.523
O 0.812 1.443 -2.777
C -2.350 -1.737 1.538
SMILES: CO/C(Cc1ccccc1)=N/CC1CCC1

35
C14H19NO
H 3.345 0.318 -1.722
H -2.182 -0.999 1.401
C 0.485 0.412 -2.246
O 1.911 -0.413 -0.404
H 0.158 5.062 -1.914
H 1.100 2.993 -2.874
H 0.298 -1.102 1.642
H 3.615 0.563 0.012
C -0.068 1.684 -1.641
H -2.250 -3.180 3.383
H 1.351 0.648 -2.866
H -1.415 -1.647 3.693
C -1.564 2.785 -0.093
H -0.264 -0.053 -2.884
C 0.352 2.933 -2.093
C 0.387 -2.540 0.050
H -1.358 0.652 -0.277
C 2.868 0.571 -0.775
H -2.199 -2.706 0.920
H 2.420 1.561 -0.836
C -1.519 -2.476 2.993
H 0.687 -2.948 3.276
C -1.701 -1.965 1.546
C -0.168 -2.052 1.372
H -1.553 4.933 -0.129
C -1.031 1.620 -0.633
C -0.138 -3.025 2.572
C -0.180 4.100 -1.554
H -2.309 2.721 0.687
H -0.077 -3.497 -0.192
H -0.217 -4.057 2.225
H 1.466 -2.695 0.142
C 0.825 -0.617 -1.203
N 0.063 -1.614 -1.028
C -1.140 4.028 -0.552
SMILES: CO/C(Cc1ccccc1)=N\CC1CCC1

33
C13H17NO2
O -0.950 0.289 -2.753
H -3.269 2.351 -3.323
H -1.892 1.965 -4.397
H -1.974 0.461 0.947
H 0.633 -0.826 -1.286
O 2.021 1.538 0.272
H 2.797 3.273 0.920
C 1.696 -1.415 1.908
C -1.729 1.157 -2.422
H 0.743 -4.283 3.445
H -0.086 -2.930 -0.534
H 1.251 3.451 0.040
H -0.315 -4.638 1.235
H -2.465 2.262 -0.742
C -2.304 1.220 -1.023
C 0.379 -2.774 0.431
N -0.239 1.324 0.237
H 2.032 -2.211 3.868
H -1.732 3.168 -3.098
C 1.566 -2.373 2.906
C 0.249 -3.736 1.429
H 1.245 2.832 1.694
C 1.259 -0.574 -0.432
H 2.262 -0.512 2.094
C 0.903 0.814 0.037
C 1.103 -1.607 0.659
C 1.807 2.858 0.763
C -1.429 0.526 0.005
H -3.291 0.747 -1.069
H 2.294 -0.546 -0.771
C 0.842 -3.538 2.669
C -2.188 2.220 -3.384
H -1.220 -0.492 -0.326
SMILES: CO/C(Cc1ccccc1)=N/CCC(C)=O

27
C10H12N2O3
H -0.299 -2.260 1.650
H -1.728 -1.016 -1.092
H -0.238 2.897 -2.160
C 0.197 -1.239 -0.170
H 0.320 2.295 1.939
C 2.676 -2.517 0.048
C 0.463 -2.092 0.899
H 0.100 0.554 1.671
H 0.991 -0.372 -1.966
C -1.149 -0.560 -0.290
N -0.653 1.861 0.159
C -0.331 1.544 1.507
C -1.252 2.528 -2.287
O -1.338 1.159 -1.878
C 2.418 -1.666 -1.022
C 1.187 -1.032 -1.131
N -1.559 1.557 2.406
H -1.540 2.531 -3.332
H -1.716 -0.680 0.631
H 3.635 -3.007 0.133
H 1.886 -3.388 1.844
H 3.177 -1.496 -1.774
O -2.644 1.309 1.914
C -1.024 0.909 -0.603
C 1.695 -2.730 1.009
H -1.927 3.138 -1.693
O -1.346 1.774 3.588
SMILES: CO/C(Cc1ccccc1)=N/C[N+](=O)[O-]

27
C10H12N2O3
H -0.245 -0.570 2.262
C -2.261 0.663 1.149
H 0.509 1.760 0.617
O 1.826 0.154 0.633
C -1.308 -0.090 0.466
H 3.546 -1.549 0.142
C 2.782 -1.947 -0.522
C -3.194 1.423 0.453
C -3.178 1.441 -0.937
C -2.228 0.691 -1.624
C 1.054 -0.949 0.611
H 3.085 -2.921 -0.895
H 2.174 2.057 1.168
N 1.477 -2.015 0.052
H -2.273 0.655 2.232
H -2.207 0.702 -2.704
H -3.929 2.002 0.995
C -0.310 -0.929 1.234
N 2.864 -1.050 -1.749
C -1.297 -0.072 -0.928
H -0.553 -0.644 -1.467
O 3.992 -0.854 -2.170
H 1.029 1.223 2.236
H -3.898 2.034 -1.481
H -0.635 -1.967 1.266
C 1.337 1.369 1.202
O 1.840 -0.618 -2.242
SMILES: CO/C(Cc1ccccc1)=N\C[N+](=O)[O-]